Deprotonation enthalpies, computed (gas phase, 298.15 K, machine-learned potential, ±0.5 kcal/mol)

NCc1nccc(C=O)n1:

ion formed: atom, deprotonation enthalpy (kcal/mol)
[NH-]Cc1nccc(C=O)n1: N, 381.6

NCc1nccc(S)n1:

NCc1nccc([S-])n1: S, 329.2